Conformers of CO[C@@H]1Cc2cc(CCO)nnc2O[C@H]1/C=N\C1CCCCC1 (calculated, isolated molecules, atoms numbered as in the SMILES, hydrogens last, from a machine-learned potential, ±0.4 kJ/mol):

| conformer | shape | relative energy (kJ/mol) |
| --- | --- | --- |
| 1 | C1-O2-C3-C4 178°; C6-C7-C8-C9 96°; C7-C8-C9-O10 -180°; C8-C9-O10-H35 -69°; O14-C15-C16-N17 -11°; N17 on C18 equatorial | 0.00 |
| 2 | C1-O2-C3-C4 -178°; C6-C7-C8-C9 98°; C7-C8-C9-O10 178°; C8-C9-O10-H35 65°; O14-C15-C16-N17 -158°; N17 on C18 equatorial | 1.80 |
| 3 | C1-O2-C3-C4 -71°; C6-C7-C8-C9 67°; C7-C8-C9-O10 -69°; C8-C9-O10-H35 -76°; O14-C15-C16-N17 -158°; N17 on C18 equatorial | 3.77 |
| 4 | C1-O2-C3-C4 -76°; C6-C7-C8-C9 104°; C7-C8-C9-O10 -178°; C8-C9-O10-H35 -174°; O14-C15-C16-N17 -8°; N17 on C18 equatorial | 5.05 |
| 5 | C1-O2-C3-C4 54°; C6-C7-C8-C9 92°; C7-C8-C9-O10 -62°; C8-C9-O10-H35 76°; O14-C15-C16-N17 -158°; N17 on C18 equatorial | 7.50 |